# Bond lengths and angles (computed, gas phase, atoms numbered as in the SMILES, hydrogens last)

## CS(=O)(=O)CC#CCCl

bond,length (Å)
C1-S2,1.763
S2=O3,1.430
S2=O4,1.432
S2-C5,1.797
C5-C6,1.450
C6#C7,1.205
C7-C8,1.451
C8-Cl9,1.791

angle,value (degrees)
C1-S2-O3,108.4
C1-S2-O4,108.8
C1-S2-C5,103.6
O3-S2-O4,120.5
O3-S2-C5,108.2
O4-S2-C5,106.1
S2-C5-C6,112.5
C5-C6-C7,176.8
C6-C7-C8,179.7
C7-C8-Cl9,111.1

## C=C(C)/C=C/CC#N

bond,length (Å)
C1=C2,1.341
C2-C3,1.499
C2-C4,1.461
C4=C5,1.337
C5-C6,1.504
C6-C7,1.462
C7#N8,1.156

angle,value (degrees)
C1-C2-C3,121.8
C1-C2-C4,119.3
C3-C2-C4,118.9
C2-C4-C5,124.6
C4-C5-C6,125.0
C5-C6-C7,113.4
C6-C7-N8,179.0

## COC(=O)C1CCC(=O)CC1

bond,length (Å)
C1-O2,1.432
O2-C3,1.343
C3=O4,1.205
C3-C5,1.515
C5-C6,1.526
C6-C7,1.534
C7-C8,1.509
C8=O9,1.212
C8-C10,1.512
C10-C11,1.531
C11-C5,1.532

angle,value (degrees)
C1-O2-C3,114.5
O2-C3-O4,123.0
O2-C3-C5,111.4
O4-C3-C5,125.6
C3-C5-C6,111.3
C3-C5-C11,111.7
C6-C5-C11,110.7
C5-C6-C7,112.6
C6-C7-C8,111.7
C7-C8-O9,122.8
C7-C8-C10,114.9
O9-C8-C10,122.2
C8-C10-C11,110.3
C10-C11-C5,111.1

## N#Cc1cccc(C(=O)CC(=O)O)c1

bond,length (Å)
N1#C2,1.158
C2-C3,1.435
C3:C4,1.399
C4:C5,1.386
C5:C6,1.392
C6:C7,1.395
C7-C8,1.494
C8=O9,1.210
C8-C10,1.522
C10-C11,1.508
C11=O12,1.202
C11-O13,1.344
C7:C14,1.395
C14:C3,1.390

angle,value (degrees)
N1-C2-C3,179.6
C2-C3-C4,119.6
C2-C3-C14,119.9
C4-C3-C14,120.4
C3-C4-C5,119.6
C4-C5-C6,120.2
C5-C6-C7,120.2
C6-C7-C8,122.5
C6-C7-C14,119.8
C8-C7-C14,117.7
C7-C8-O9,121.1
C7-C8-C10,118.5
O9-C8-C10,120.5
C8-C10-C11,112.8